**Calculated conformers (isolated molecules, atoms numbered as in the SMILES, hydrogens last, ±0.4 kJ/mol)**

**C[C@H]([C@H]1CCSC1)[C@@]1(F)CCSC1**

conformer: shape | energy above the lowest (kJ/mol)
1: C1-C2-C3-C4 -49°; C1-C2-C8-F9 61° | 0.0
2: C1-C2-C3-C4 55°; C1-C2-C8-F9 -166° | 1.2
3: C1-C2-C3-C4 -41°; C1-C2-C8-F9 -171° | 1.6
4: C1-C2-C3-C4 -34°; C1-C2-C8-F9 -46° | 4.4
5: C1-C2-C3-C4 29°; C1-C2-C8-F9 60° | 5.2

**C[C@H]([C@@H]1CCSC1)[C@]1(F)CCSC1**

1: C1-C2-C3-C4 62°; C1-C2-C8-F9 59° | 0.0
2: C1-C2-C3-C4 57°; C1-C2-C8-F9 -69° | 2.6
3: C1-C2-C3-C4 56°; C1-C2-C8-F9 166° | 4.7
4: C1-C2-C3-C4 178°; C1-C2-C8-F9 -170° | 5.1
5: C1-C2-C3-C4 147°; C1-C2-C8-F9 -66° | 6.9

**C[C@H]([C@@H]1CCSC1)[C@@]1(F)CCSC1**

1: C1-C2-C3-C4 59°; C1-C2-C8-F9 58° | 0.0
2: C1-C2-C3-C4 76°; C1-C2-C8-F9 -171° | 2.8
3: C1-C2-C3-C4 179°; C1-C2-C8-F9 -39° | 5.2
4: C1-C2-C3-C4 148°; C1-C2-C8-F9 60° | 6.5
5: C1-C2-C3-C4 53°; C1-C2-C8-F9 -67° | 7.0

**C[C@H]([C@@H]1CCSC1)[C@H]1CC[C@H]1Cn1ncnc1C#N**

1: C1-C2-C3-C4 169°; C1-C2-C8-C9 -176°; C10-C11-C12-N13 180°; C11-C12-N13-N14 59° | 0.0
2: C1-C2-C3-C4 171°; C1-C2-C8-C9 -172°; C10-C11-C12-N13 -71°; C11-C12-N13-N14 -72° | 0.6
3: C1-C2-C3-C4 171°; C1-C2-C8-C9 -171°; C10-C11-C12-N13 -74°; C11-C12-N13-N14 94° | 1.7
4: C1-C2-C3-C4 56°; C1-C2-C8-C9 179°; C10-C11-C12-N13 176°; C11-C12-N13-N14 -114° | 1.8
5: C1-C2-C3-C4 -77°; C1-C2-C8-C9 -173°; C10-C11-C12-N13 -69°; C11-C12-N13-N14 -71° | 4.3

**C[C@H]([C@@H]1CCSC1)[C@H]1CC[C@@H]1Cn1ncnc1C#N**

1: C1-C2-C3-C4 174°; C1-C2-C8-C9 -65°; C10-C11-C12-N13 -174°; C11-C12-N13-N14 -60° | 0.0
2: C1-C2-C3-C4 59°; C1-C2-C8-C9 -171°; C10-C11-C12-N13 -176°; C11-C12-N13-N14 -73° | 3.0
3: C1-C2-C3-C4 64°; C1-C2-C8-C9 -168°; C10-C11-C12-N13 -54°; C11-C12-N13-N14 -83° | 5.5
4: C1-C2-C3-C4 62°; C1-C2-C8-C9 -168°; C10-C11-C12-N13 69°; C11-C12-N13-N14 76° | 5.8
5: C1-C2-C3-C4 177°; C1-C2-C8-C9 -156°; C10-C11-C12-N13 67°; C11-C12-N13-N14 -93° | 6.0

**C[C@H]([C@H]1CCSCS1)n1nncc1S(N)(=O)=O**

1: C1-C2-C3-C4 -53°; C1-C2-N9-N10 35°; C12-C13-S14-N15 -119°; C13-S14-N15-H30 -136°; C2 on C3 equatorial | 0.0
2: C1-C2-C3-C4 60°; C1-C2-N9-N10 67°; C12-C13-S14-N15 -113°; C13-S14-N15-H30 91° | 12.2
3: C1-C2-C3-C4 -59°; C1-C2-N9-N10 39°; C12-C13-S14-N15 -114°; C13-S14-N15-H30 95° | 14.4
4: C1-C2-C3-C4 -53°; C1-C2-N9-N10 46°; C12-C13-S14-N15 118°; C13-S14-N15-H30 134° | 16.1
5: C1-C2-C3-C4 -48°; C1-C2-N9-N10 40°; C12-C13-S14-N15 -116°; C13-S14-N15-H30 95° | 17.8